## Isomers of C13H24O (computed, gas phase, 298.15 K, from a machine-learned potential, ±1 kJ/mol)

isomer	ΔH relative to the lowest isomer listed (kJ/mol)
CC(C)[C@H]1C[C@H](C(C)(C)C)CCC1=O	2.5
CC(C)[C@H]1C[C@@H](C(C)(C)C)CCC1=O	0.0